Bond lengths and angles, computed (isolated molecules, atoms numbered as in the SMILES, hydrogens last)

COC(=O)[C@H](O)CC(=O)CS:

bond	length (Å)
C1-O2	1.435
O2-C3	1.328
C3=O4	1.206
C3-C5	1.518
C5-O6	1.406
C5-C7	1.523
C7-C8	1.516
C8=O9	1.212
C8-C10	1.506
C10-S11	1.815

angle	value (degrees)
C1-O2-C3	114.4
O2-C3-O4	125.1
O2-C3-C5	112.5
O4-C3-C5	122.3
C3-C5-O6	109.0
C3-C5-C7	112.9
O6-C5-C7	109.3
C5-C7-C8	109.4
C7-C8-O9	120.7
C7-C8-C10	118.2
O9-C8-C10	121.1
C8-C10-S11	110.1

COC(=O)CC(=O)C[C@H](O)F:

bond	length (Å)
C1-O2	1.436
O2-C3	1.336
C3=O4	1.205
C3-C5	1.508
C5-C6	1.509
C6=O7	1.214
C6-C8	1.513
C8-C9	1.521
C9-O10	1.364
C9-F11	1.401

angle	value (degrees)
C1-O2-C3	114.4
O2-C3-O4	124.1
O2-C3-C5	111.0
O4-C3-C5	124.8
C3-C5-C6	111.7
C5-C6-O7	120.6
C5-C6-C8	118.4
O7-C6-C8	120.9
C6-C8-C9	110.3
C8-C9-O10	114.4
C8-C9-F11	106.2
O10-C9-F11	110.1

COC(=O)CC(=O)CC(O)O:

bond	length (Å)
C1-O2	1.434
O2-C3	1.337
C3=O4	1.205
C3-C5	1.507
C5-C6	1.508
C6=O7	1.215
C6-C8	1.511
C8-C9	1.524
C9-O10	1.417
C9-O11	1.390

angle	value (degrees)
C1-O2-C3	114.5
O2-C3-O4	124.0
O2-C3-C5	110.8
O4-C3-C5	125.2
C3-C5-C6	112.4
C5-C6-O7	120.7
C5-C6-C8	118.6
O7-C6-C8	120.6
C6-C8-C9	108.6
C8-C9-O10	105.5
C8-C9-O11	113.3
O10-C9-O11	111.7

COC(=O)CC(=O)C[C@H](O)c1ccc(F)cc1:

bond	length (Å)
C1-O2	1.435
O2-C3	1.335
C3=O4	1.205
C3-C5	1.510
C5-C6	1.514
C6=O7	1.214
C6-C8	1.507
C8-C9	1.528
C9-O10	1.413
C9-C11	1.507
C11:C12	1.395
C12:C13	1.389
C13:C14	1.384
C14-F15	1.345
C14:C16	1.381
C16:C17	1.392
C17:C11	1.391

angle	value (degrees)
C1-O2-C3	114.5
O2-C3-O4	124.1
O2-C3-C5	110.8
O4-C3-C5	125.1
C3-C5-C6	110.6
C5-C6-O7	120.0
C5-C6-C8	117.4
O7-C6-C8	122.5
C6-C8-C9	112.5
C8-C9-O10	110.8
C8-C9-C11	110.7
O10-C9-C11	109.1
C9-C11-C12	119.4
C9-C11-C17	121.3

CO[C@H](O)CC(=O)CCF:

bond	length (Å)
C1-O2	1.418
O2-C3	1.406
C3-O4	1.392
C3-C5	1.525
C5-C6	1.512
C6=O7	1.218
C6-C8	1.501
C8-C9	1.508
C9-F10	1.388

angle	value (degrees)
C1-O2-C3	112.6
O2-C3-O4	112.7
O2-C3-C5	105.4
O4-C3-C5	112.5
C3-C5-C6	109.0
C5-C6-O7	120.5
C5-C6-C8	117.8
O7-C6-C8	121.7
C6-C8-C9	112.5
C8-C9-F10	108.7